Conformers (computed, gas phase, atoms numbered as in the SMILES, hydrogens last, ±0.4 kJ/mol):

CC(=O)O[C@H]1C[C@H]1/C=C/c1ccccc1:

conformer	shape	ΔE (kJ/mol)
1	C1-C2-O4-C5 173°; C2-O4-C5-C6 -144°; C6-C7-C8-C9 0°; C8-C9-C10-C11 159°	0.0
2	C1-C2-O4-C5 176°; C2-O4-C5-C6 -160°; C6-C7-C8-C9 -152°; C8-C9-C10-C11 165°	0.1
3	C1-C2-O4-C5 176°; C2-O4-C5-C6 -161°; C6-C7-C8-C9 -150°; C8-C9-C10-C11 -6°	0.1
4	C1-C2-O4-C5 176°; C2-O4-C5-C6 -161°; C6-C7-C8-C9 -152°; C8-C9-C10-C11 177°	0.2
5	C1-C2-O4-C5 172°; C2-O4-C5-C6 -146°; C6-C7-C8-C9 8°; C8-C9-C10-C11 11°	1.0

CC(=O)O[C@H]1C[C@@H]1/C=C/c1ccccc1:

conformer	shape	ΔE (kJ/mol)
1	C1-C2-O4-C5 -177°; C2-O4-C5-C6 -154°; C6-C7-C8-C9 20°; C8-C9-C10-C11 -166°	0.0
2	C1-C2-O4-C5 -179°; C2-O4-C5-C6 92°; C6-C7-C8-C9 146°; C8-C9-C10-C11 -169°	0.0
3	C1-C2-O4-C5 179°; C2-O4-C5-C6 -162°; C6-C7-C8-C9 148°; C8-C9-C10-C11 14°	0.1
4	C1-C2-O4-C5 -180°; C2-O4-C5-C6 -162°; C6-C7-C8-C9 -108°; C8-C9-C10-C11 -13°	0.7
5	C1-C2-O4-C5 -177°; C2-O4-C5-C6 93°; C6-C7-C8-C9 20°; C8-C9-C10-C11 -168°	2.6

CC(=O)O[C@H]1C[C@@H]1/C=C\c1ccccc1:

conformer	shape	ΔE (kJ/mol)
1	C1-C2-O4-C5 178°; C2-O4-C5-C6 -157°; C6-C7-C8-C9 160°; C8-C9-C10-C11 -138°	0.0
2	C1-C2-O4-C5 180°; C2-O4-C5-C6 -154°; C6-C7-C8-C9 45°; C8-C9-C10-C11 -146°	6.6
3	C1-C2-O4-C5 -178°; C2-O4-C5-C6 92°; C6-C7-C8-C9 47°; C8-C9-C10-C11 -147°	9.5